## Electron affinities of radicals, computed (gas phase, 298.15 K, machine-learned potential, ±0.5 kcal/mol)

{"radical": "Cc1ccc(CC[NH])cc1", "anion": "Cc1ccc(CC[NH-])cc1", "electron_affinity_kcal_per_mol": 21.2}